Reaction enthalpies from bond strengths, computed (gas phase, 298.15 K, bond dissociation enthalpies in kJ/mol, ±2 kJ/mol):

N#CC(N)(CO)CCF + chlorine (ClCl) → N#CC(N)(CO)CC(F)Cl + hydrogen chloride (Cl): ΔH -121.5 kJ/mol
  broken: C-H in N#CC(N)(CO)CCF 420.0, Cl-Cl in chlorine (ClCl) 242.0
  formed: C-Cl in N#CC(N)(CO)CC(F)Cl 352.4, H-Cl in hydrogen chloride (Cl) 431.1